Conformers, calculated (isolated molecules, atoms numbered as in the SMILES, hydrogens last, machine-learned potential, ±0.004 eV):

C[C@@H]1NCC[C@H]1P(C)C:

| conformer | shape | ΔE (eV) |
| --- | --- | --- |
| 1 | C5-C6-P7-C8 -77° | 0.000 |
| 2 | C5-C6-P7-C8 45° | 0.021 |
| 3 | C5-C6-P7-C8 -169° | 0.043 |
| 4 | C5-C6-P7-C8 65° | 0.054 |
| 5 | C5-C6-P7-C8 46° | 0.077 |

C[C@@H]1NCC[C@@H]2C(NN)(NN)CS[C@]12C(F)F:

| conformer | shape | ΔE (eV) |
| --- | --- | --- |
| 1 | C6-C7-N8-N9 -75°; C7-N8-N9-H29 92°; C6-C7-N10-N11 -166°; C7-N10-N11-H32 97°; S13-C14-C15-F16 61°; hydrogen bond N10-H···N3 2.12 Å | 0.000 |
| 2 | C6-C7-N8-N9 176°; C7-N8-N9-H29 77°; C6-C7-N10-N11 62°; C7-N10-N11-H32 153°; S13-C14-C15-F16 -66°; C1 on C2 equatorial; C7 on C6 equatorial; S13 on C14 axial; C15 on C14 equatorial | 0.017 |
| 3 | C6-C7-N8-N9 74°; C7-N8-N9-H29 -149°; C6-C7-N10-N11 -168°; C7-N10-N11-H32 93°; S13-C14-C15-F16 60°; hydrogen bond N10-H···N3 2.10 Å | 0.038 |
| 4 | C6-C7-N8-N9 175°; C7-N8-N9-H29 77°; C6-C7-N10-N11 62°; C7-N10-N11-H32 153°; S13-C14-C15-F16 -68°; C1 on C2 equatorial; C7 on C6 equatorial; S13 on C14 axial; C15 on C14 equatorial | 0.070 |
| 5 | C6-C7-N8-N9 -53°; C7-N8-N9-H29 100°; C6-C7-N10-N11 180°; C7-N10-N11-H32 -27°; S13-C14-C15-F16 170° | 0.125 |